Conformers (calculated, isolated molecules, atoms numbered as in the SMILES, hydrogens last, ±0.1 kcal/mol):

CNc1ccco1

| conformer | shape | ΔE (kcal/mol) |
| --- | --- | --- |
| 1 | C1-N2-C3-C4 14° | 0.00 |
| 2 | C1-N2-C3-C4 -138° | 1.41 |

C=C(C)/C=C\OCC(=C)C(C)C

| conformer | shape | ΔE (kcal/mol) |
| --- | --- | --- |
| 1 | C1-C2-C4-C5 -178°; C4-C5-O6-C7 -163°; C5-O6-C7-C8 68°; O6-C7-C8-C9 -137°; C7-C8-C10-C11 54° | 0.00 |
| 2 | C1-C2-C4-C5 179°; C4-C5-O6-C7 -175°; C5-O6-C7-C8 72°; O6-C7-C8-C9 -126°; C7-C8-C10-C11 -84° | 0.73 |
| 3 | C1-C2-C4-C5 -180°; C4-C5-O6-C7 -176°; C5-O6-C7-C8 70°; O6-C7-C8-C9 -112°; C7-C8-C10-C11 -59° | 1.31 |
| 4 | C1-C2-C4-C5 -180°; C4-C5-O6-C7 173°; C5-O6-C7-C8 176°; O6-C7-C8-C9 -6°; C7-C8-C10-C11 -81° | 1.74 |
| 5 | C1-C2-C4-C5 179°; C4-C5-O6-C7 -166°; C5-O6-C7-C8 -176°; O6-C7-C8-C9 127°; C7-C8-C10-C11 -35° | 1.97 |

O=CCNS(=O)(=O)c1cccc(C(F)(F)F)c1

| conformer | shape | ΔE (kcal/mol) |
| --- | --- | --- |
| 1 | O1-C2-C3-N4 6°; C2-C3-N4-S5 100°; C3-N4-S5-O6 -175°; N4-S5-C8-C9 -83°; C11-C12-C13-F14 -110° | 0.00 |
| 2 | O1-C2-C3-N4 -4°; C2-C3-N4-S5 -102°; C3-N4-S5-O6 175°; N4-S5-C8-C9 -99°; C11-C12-C13-F14 -67° | 0.40 |
| 3 | O1-C2-C3-N4 -4°; C2-C3-N4-S5 151°; C3-N4-S5-O6 -23°; N4-S5-C8-C9 76°; C11-C12-C13-F14 -14° | 0.94 |
| 4 | O1-C2-C3-N4 4°; C2-C3-N4-S5 -152°; C3-N4-S5-O6 21°; N4-S5-C8-C9 -82°; C11-C12-C13-F14 -92° | 0.94 |
| 5 | O1-C2-C3-N4 -4°; C2-C3-N4-S5 149°; C3-N4-S5-O6 -156°; N4-S5-C8-C9 -106°; C11-C12-C13-F14 41° | 1.13 |

C#Cc1cccc(NCCl)c1

| conformer | shape | ΔE (kcal/mol) |
| --- | --- | --- |
| 1 | C6-C7-N8-C9 -10°; C7-N8-C9-Cl10 -68° | 0.00 |
| 2 | C6-C7-N8-C9 171°; C7-N8-C9-Cl10 -68° | 0.03 |
| 3 | C6-C7-N8-C9 165°; C7-N8-C9-Cl10 -174° | 4.84 |

N#CC[C@H](CC=O)CB(O)O

| conformer | shape | ΔE (kcal/mol) |
| --- | --- | --- |
| 1 | C2-C3-C4-C5 62°; C3-C4-C5-C6 166°; C4-C5-C6-O7 -5°; C3-C4-C8-B9 -66°; C4-C8-B9-O10 180° | 0.00 |
| 2 | C2-C3-C4-C5 63°; C3-C4-C5-C6 166°; C4-C5-C6-O7 -5°; C3-C4-C8-B9 -65°; C4-C8-B9-O10 173° | 0.01 |
| 3 | C2-C3-C4-C5 77°; C3-C4-C5-C6 69°; C4-C5-C6-O7 -91°; C3-C4-C8-B9 -51°; C4-C8-B9-O10 -81° | 1.33 |
| 4 | C2-C3-C4-C5 64°; C3-C4-C5-C6 178°; C4-C5-C6-O7 4°; C3-C4-C8-B9 -145°; C4-C8-B9-O10 44° | 1.45 |
| 5 | C2-C3-C4-C5 -62°; C3-C4-C5-C6 169°; C4-C5-C6-O7 119°; C3-C4-C8-B9 -64°; C4-C8-B9-O10 145° | 3.40 |

C/N=C(\Cc1ccco1)C(F)(F)F

| conformer | shape | ΔE (kcal/mol) |
| --- | --- | --- |
| 1 | N2-C3-C4-C5 -76°; C3-C4-C5-C6 2°; N2-C3-C10-F11 -116° | 0.00 |
| 2 | N2-C3-C4-C5 85°; C3-C4-C5-C6 107°; N2-C3-C10-F11 -6° | 0.13 |
| 3 | N2-C3-C4-C5 -64°; C3-C4-C5-C6 125°; N2-C3-C10-F11 -118° | 0.71 |